Calculated geometry and vibrations of C#C[C@@H](C)O[C@@]12NCCCC[C@]1(/C=N\O)CCCN2C, C15H25N3O2 (isolated molecules, Å, at the energy minimum)

45
C#C[C@@H](C)O[C@@]12NCCCC[C@]1(/C=N\O)CCCN2C C15H25N3O2
C 4.668 0.976 0.595
C 3.530 1.282 0.342
C 2.158 1.682 0.007
C 2.152 2.701 -1.125
O 1.427 0.527 -0.381
C 0.150 0.332 0.269
N -0.750 1.428 0.126
C -1.542 1.660 -1.072
C -2.910 1.000 -0.951
C -2.879 -0.525 -0.990
C -1.867 -1.196 -0.058
C -0.376 -0.979 -0.411
C -0.133 -0.935 -1.911
N -0.475 -1.770 -2.813
O -1.252 -2.836 -2.312
C 0.495 -2.168 0.078
C 0.675 -2.216 1.586
C 1.295 -0.904 2.039
N 0.437 0.229 1.698
C -0.640 0.375 2.671
H 5.668 0.699 0.821
H 1.713 2.103 0.912
H 1.129 2.999 -1.349
H 2.591 2.259 -2.017
H 2.730 3.581 -0.850
H -0.353 2.267 0.515
H -1.680 2.739 -1.155
H -1.035 1.345 -1.988
H -3.554 1.360 -1.757
H -3.348 1.339 -0.010
H -3.872 -0.895 -0.726
H -2.693 -0.858 -2.010
H -2.037 -0.855 0.962
H -2.059 -2.268 -0.076
H 0.492 -0.147 -2.305
H -1.406 -3.352 -3.106
H 0.042 -3.082 -0.300
H 1.482 -2.076 -0.380
H -0.281 -2.382 2.088
H 1.324 -3.053 1.850
H 2.265 -0.774 1.559
H 1.453 -0.880 3.117
H -0.201 0.716 3.610
H -1.175 -0.559 2.877
H -1.358 1.112 2.333

Vibrational wavenumbers, cm⁻¹: 41, 60, 82, 96, 123, 129, 163, 170, 180, 205, 222, 227, 232, 238, 263, 279, 301, 304, 307, 347, 362, 379, 388, 402, 420, 444, 462, 494, 506, 515, 543, 553, 568, 575, 603, 624, 640, 666, 710, 778, 788, 825, 844, 867, 876, 884, 893, 919, 927, 931, 938, 952, 983, 1004, 1015, 1051, 1060, 1070, 1073, 1107, 1115, 1125, 1130, 1146, 1150, 1154, 1165, 1218, 1221, 1235, 1250, 1268, 1284, 1301, 1305, 1320, 1341, 1350, 1362, 1370, 1376, 1384, 1388, 1392, 1395, 1402, 1405, 1406, 1408, 1446, 1478, 1486, 1489, 1492, 1493, 1498, 1502, 1504, 1508, 1512, 1515, 1531, 1696, 2172, 2989, 3022, 3030, 3036, 3041, 3043, 3045, 3045, 3052, 3064, 3067, 3072, 3080, 3080, 3101, 3103, 3115, 3122, 3129, 3134, 3169, 3210, 3463, 3593, 3843
Zero-point energy: 1034 kJ/mol
Entropy at 298.15 K (vibrations below 60 cm^-1 counted as 60): 586.3 J/(mol K)
Rotational constants (GHz): 0.485, 0.293, 0.281